# Reaction thermochemistry (calculated, gas phase, 298.15 K, ±0.02 to 0.05 eV)

reaction	type	reaction enthalpy (eV)
COCC(C)C(C)C + chlorine (ClCl) ⇌ COCC(C)C(C)CCl + hydrogen chloride (Cl)	chlorination of a saturated carbon	-1.296
COCC(C)C(C)C + chlorine (ClCl) ⇌ COCC(C)C(C)(C)Cl + hydrogen chloride (Cl)	chlorination of a saturated carbon	-1.431
COCC(C)C(C)C + methane (C) ⇌ ethane (CC) + COCCC(C)C	exchange of groups with methane	0.124
COCC(C)C(C)C + methane (C) ⇌ CC(C)C(C)C + dimethyl ether (COC)	exchange of groups with methane	0.245
O=C(CNOCC(=O)c1cnc2cccnc2c1)Nc1nnsn1 + methane (C) ⇌ CC(=O)c1cnc2cccnc2c1 + CONCC(=O)Nc1nnsn1	exchange of groups with methane	0.276
O=C(CNOCC(=O)c1cnc2cccnc2c1)Nc1nnsn1 + methanol (CO) ⇌ COC(O)(CONCC(=O)Nc1nnsn1)c1cnc2cccnc2c1	addition of methanol to the carbonyl group	-0.220
O=C(CNOCC(=O)c1cnc2cccnc2c1)Nc1nnsn1 + chlorine (ClCl) ⇌ O=C(CNOCC(=O)c1cnc2ccc(Cl)nc2c1)Nc1nnsn1 + hydrogen chloride (Cl)	chlorination of the aromatic ring	-1.116
O=C(CNOCC(=O)c1cnc2cccnc2c1)Nc1nnsn1 + chlorine (ClCl) ⇌ O=C(CNOC(Cl)C(=O)c1cnc2cccnc2c1)Nc1nnsn1 + hydrogen chloride (Cl)	chlorination of a saturated carbon	-1.104
CC(C)C1CC(=O)N(C=O)C1 + hydrogen peroxide (OO) ⇌ CC(C)C1CC(=O)N(C(=O)O)C1 + water (O)	oxidation of the C(=O)-H group with hydrogen peroxide	-3.702
CC(C)C1CC(=O)N(C=O)C1 + methane (C) ⇌ ethane (CC) + CCC1CC(=O)N(C=O)C1	exchange of groups with methane	0.196
CC(C)C1CC(=O)N(C=O)C1 + chlorine (ClCl) ⇌ CC(C)(Cl)C1CC(=O)N(C=O)C1 + hydrogen chloride (Cl)	chlorination of a saturated carbon	-1.418
CC(C)C1CC(=O)N(C=O)C1 + chlorine (ClCl) ⇌ CC(C)C1CN(C=O)C(=O)C1Cl + hydrogen chloride (Cl)	chlorination of a saturated carbon	-1.146
COCC(N)CCc1ccccc1 + chlorine (ClCl) ⇌ COCC(N)CCc1cccc(Cl)c1 + hydrogen chloride (Cl)	chlorination of the aromatic ring	-1.267
COCC(N)CCc1ccccc1 + nitric acid (O[N+](=O)[O-]) ⇌ COCC(N)CCc1ccc([N+](=O)[O-])cc1 + water (O)	nitration of the aromatic ring with nitric acid	-1.344
COCC(N)CCc1ccccc1 + methane (C) ⇌ CCOC + NCCCc1ccccc1	exchange of groups with methane	0.263
COCC(N)CCc1ccccc1 + nitric acid (O[N+](=O)[O-]) ⇌ COCC(N)CCc1cccc([N+](=O)[O-])c1 + water (O)	nitration of the aromatic ring with nitric acid	-1.379
O=C(O)c1cccnc1Br + nitric acid (O[N+](=O)[O-]) ⇌ O=C(O)c1cc([N+](=O)[O-])cnc1Br + water (O)	nitration of the aromatic ring with nitric acid	-1.135
O=C(O)c1cccnc1Br ⇌ 2-bromopyridine (Brc1ccccn1) + carbon dioxide (O=C=O)	loss of carbon dioxide	-0.465
O=C(O)c1cccnc1Br + methane (C) ⇌ Cc1cccnc1Br + formic acid (O=CO)	exchange of groups with methane	0.090
O=C(O)c1cccnc1Br + hydrogen chloride (Cl) ⇌ O=C(O)c1cccnc1Cl + hydrogen bromide (Br)	exchange of bromine for chlorine	0.012
CC(=O)Nc1ccc(Br)[nH]1 + chlorine (ClCl) ⇌ CC(=O)Nc1cc(Cl)c(Br)[nH]1 + hydrogen chloride (Cl)	chlorination of the aromatic ring	-1.153
CC(=O)Nc1ccc(Br)[nH]1 + hydrogen chloride (Cl) ⇌ CC(=O)Nc1ccc(Cl)[nH]1 + hydrogen bromide (Br)	exchange of bromine for chlorine	0.053
CC(=O)Nc1ccc(Br)[nH]1 + nitric acid (O[N+](=O)[O-]) ⇌ CC(=O)Nc1[nH]c(Br)cc1[N+](=O)[O-] + water (O)	nitration of the aromatic ring with nitric acid	-1.549
CC(=O)Nc1ccc(Br)[nH]1 + chlorine (ClCl) ⇌ CC(=O)Nc1[nH]c(Br)cc1Cl + hydrogen chloride (Cl)	chlorination of the aromatic ring	-1.215
N#CCC=CCC(=O)O + 1,3-butadiene (C=CC=C) ⇌ N#CCC1CC=CCC1CC(=O)O	Diels-Alder reaction with 1,3-butadiene	-1.777
N#CCC=CCC(=O)O + chlorine (ClCl) ⇌ N#CC(Cl)C=CCC(=O)O + hydrogen chloride (Cl)	chlorination of a saturated carbon	-1.002
N#CCC=CCC(=O)O + methane (C) ⇌ C=CCC#N + propionic acid (CCC(=O)O)	exchange of groups with methane	0.135
N#CCC=CCC(=O)O + bromine (BrBr) ⇌ N#CCC(Br)C(Br)CC(=O)O	addition of bromine to the C=C bond	-1.220